Computed conformers (gas phase, atoms numbered as in the SMILES, hydrogens last, ±0.4 kJ/mol)

C=Cc1ccc(C(=O)OC)s1

conformer	shape	relative energy (kJ/mol)
1	C1-C2-C3-C4 180°; C5-C6-C7-O8 0°; C6-C7-O9-C10 -180°	0.00
2	C1-C2-C3-C4 -180°; C5-C6-C7-O8 180°; C6-C7-O9-C10 180°	0.82
3	C1-C2-C3-C4 1°; C5-C6-C7-O8 0°; C6-C7-O9-C10 -180°	4.00
4	C1-C2-C3-C4 0°; C5-C6-C7-O8 -180°; C6-C7-O9-C10 -180°	4.86

C=Cc1ccc(N(C)C)s1

conformer	shape	relative energy (kJ/mol)
1	C1-C2-C3-C4 179°; C5-C6-N7-C8 -15°	0.00
2	C1-C2-C3-C4 2°; C5-C6-N7-C8 15°	7.54

C=Cc1ccc(NC(C)=O)s1

conformer	shape	relative energy (kJ/mol)
1	C1-C2-C3-C4 -179°; C5-C6-N7-C8 180°; C6-N7-C8-C9 179°	0.00
2	C1-C2-C3-C4 179°; C5-C6-N7-C8 0°; C6-N7-C8-C9 -178°	3.85
3	C1-C2-C3-C4 0°; C5-C6-N7-C8 -178°; C6-N7-C8-C9 178°	5.94
4	C1-C2-C3-C4 -1°; C5-C6-N7-C8 0°; C6-N7-C8-C9 -178°	10.82
5	C1-C2-C3-C4 180°; C5-C6-N7-C8 180°; C6-N7-C8-C9 0°	15.37

C=Cc1ccc(SC)s1

conformer	shape	relative energy (kJ/mol)
1	C1-C2-C3-C4 -179°; C5-C6-S7-C8 -102°	0.00
2	C1-C2-C3-C4 -2°; C5-C6-S7-C8 97°	5.12

CC(=O)Nc1ccc(C(N)=O)s1

conformer	shape	relative energy (kJ/mol)
1	C1-C2-N4-C5 178°; C2-N4-C5-C6 -178°; C7-C8-C9-N10 172°; C8-C9-N10-H19 -18°	0.00
2	C1-C2-N4-C5 -178°; C2-N4-C5-C6 179°; C7-C8-C9-N10 -8°; C8-C9-N10-H19 -23°	2.86
3	C1-C2-N4-C5 -178°; C2-N4-C5-C6 -3°; C7-C8-C9-N10 4°; C8-C9-N10-H19 171°	3.98
4	C1-C2-N4-C5 178°; C2-N4-C5-C6 2°; C7-C8-C9-N10 170°; C8-C9-N10-H19 -23°	8.73

CC(=O)Nc1ccc(CN)s1

conformer	shape	relative energy (kJ/mol)
1	C1-C2-N4-C5 -177°; C2-N4-C5-C6 179°; C7-C8-C9-N10 -107°; C8-C9-N10-H20 51°	0.00
2	C1-C2-N4-C5 -177°; C2-N4-C5-C6 176°; C7-C8-C9-N10 138°; C8-C9-N10-H20 -64°	1.98
3	C1-C2-N4-C5 -178°; C2-N4-C5-C6 2°; C7-C8-C9-N10 -139°; C8-C9-N10-H20 -177°	3.03
4	C1-C2-N4-C5 180°; C2-N4-C5-C6 178°; C7-C8-C9-N10 -28°; C8-C9-N10-H20 -67°	3.14
5	C1-C2-N4-C5 178°; C2-N4-C5-C6 4°; C7-C8-C9-N10 -104°; C8-C9-N10-H20 53°	4.56